**Acidities (calculated, isolated molecules, 298.15 K, ±0.5 kcal/mol)**

O=[N+]([O-])c1cc(O)on1

| ion formed | atom | deprotonation enthalpy (kcal/mol) |
| --- | --- | --- |
| O=[N+]([O-])c1cc([O-])on1 | O | 312.1 |

O=[N+]([O-])c1cc(S)no1

| ion formed | atom | deprotonation enthalpy (kcal/mol) |
| --- | --- | --- |
| O=[N+]([O-])c1cc([S-])no1 | S | 319.9 |

OCc1cc(Br)on1

| ion formed | atom | deprotonation enthalpy (kcal/mol) |
| --- | --- | --- |
| [O-]Cc1cc(Br)on1 | O | 361.7 |

OCc1cc(Cl)no1

| ion formed | atom | deprotonation enthalpy (kcal/mol) |
| --- | --- | --- |
| [O-]Cc1cc(Cl)no1 | O | 357.2 |

OCc1cc(F)on1

| ion formed | atom | deprotonation enthalpy (kcal/mol) |
| --- | --- | --- |
| [O-]Cc1cc(F)on1 | O | 362.5 |

OCc1cc(S)no1

| ion formed | atom | deprotonation enthalpy (kcal/mol) |
| --- | --- | --- |
| OCc1cc([S-])no1 | S | 332.0 |
| [O-]Cc1cc(S)no1 | O | 359.4 |